**Reaction thermochemistry, calculated (gas phase, 298.15 K, ±1.8 to 4 kJ/mol)**

| reaction | heat of reaction (kJ/mol) |
| --- | --- |
| COC(O)C(C)Br → C=CC(O)OC + hydrogen bromide, Br | 87.2 |
| CCC(O)OC → C=CC(O)OC + hydrogen, [H][H] | 134.6 |
| C=CC(O)(Cl)OC + hydrogen chloride, Cl → C=CC(O)OC + chlorine, ClCl | 138.3 |
| COC(O)C1CC=CCC1 → C=CC(O)OC + 1,3-butadiene, C=CC=C | 172.6 |
| COC(O)CCBr → C=CC(O)OC + hydrogen bromide, Br | 79.2 |
| COC(O)C(Br)CBr → C=CC(O)OC + bromine, BrBr | 129.6 |
| COC(O)CCO → C=CC(O)OC + water, O | 51.1 |
| COC(O)CCCl → C=CC(O)OC + hydrogen chloride, Cl | 69.6 |
| CCN(C=O)Cc1ccc(Cl)cc1 + carbon dioxide, O=C=O → O=CN(CCC(=O)O)Cc1ccc(Cl)cc1 | 23.7 |
| O=CN(CCC(=O)O)Cc1ccc(Cl)c([N+](=O)[O-])c1 + water, O → O=CN(CCC(=O)O)Cc1ccc(Cl)cc1 + nitric acid, O[N+](=O)[O-] | 92.9 |
| O=C(O)CCN(Cc1ccc(Cl)cc1)C(=O)O + water, O → O=CN(CCC(=O)O)Cc1ccc(Cl)cc1 + hydrogen peroxide, OO | 340.5 |
| CNC(=O)CCN(C=O)Cc1ccc(Cl)cc1 + water, O → O=CN(CCC(=O)O)Cc1ccc(Cl)cc1 + methylamine, CN | 27.1 |
| O=CN(CCC(=O)O)Cc1ccc(Cl)c(Cl)c1 + hydrogen chloride, Cl → O=CN(CCC(=O)O)Cc1ccc(Cl)cc1 + chlorine, ClCl | 113.2 |
| COC(=O)CCN(C=O)Cc1ccc(Cl)cc1 + water, O → O=CN(CCC(=O)O)Cc1ccc(Cl)cc1 + methanol, CO | 21.2 |
| O=CN(CCC(=O)O)Cc1ccc(Cl)cc1[N+](=O)[O-] + water, O → O=CN(CCC(=O)O)Cc1ccc(Cl)cc1 + nitric acid, O[N+](=O)[O-] | 103.0 |
| CCCN(C=O)Cc1ccc(Cl)cc1 + formic acid, O=CO → O=CN(CCC(=O)O)Cc1ccc(Cl)cc1 + methane, C | -42.5 |
| CC(=O)Oc1cocc1S(=O)(=O)CCl + hydrogen chloride, Cl → CC(=O)Oc1cocc1S(C)(=O)=O + chlorine, ClCl | 98.4 |
| CS(=O)(=O)c1cocc1OC(=O)CCl + hydrogen chloride, Cl → CC(=O)Oc1cocc1S(C)(=O)=O + chlorine, ClCl | 91.3 |
| CC(=O)Oc1coc(Cl)c1S(C)(=O)=O + hydrogen chloride, Cl → CC(=O)Oc1cocc1S(C)(=O)=O + chlorine, ClCl | 105.0 |
| CC(=O)Oc1c(S(C)(=O)=O)coc1Cl + hydrogen chloride, Cl → CC(=O)Oc1cocc1S(C)(=O)=O + chlorine, ClCl | 105.8 |
| CC(=O)Oc1coc([N+](=O)[O-])c1S(C)(=O)=O + water, O → CC(=O)Oc1cocc1S(C)(=O)=O + nitric acid, O[N+](=O)[O-] | 81.2 |
| CC(=O)Oc1c(S(C)(=O)=O)coc1[N+](=O)[O-] + water, O → CC(=O)Oc1cocc1S(C)(=O)=O + nitric acid, O[N+](=O)[O-] | 89.1 |
| acetic acid, CC(=O)O + CS(=O)(=O)c1cocc1O → CC(=O)Oc1cocc1S(C)(=O)=O + water, O | 11.6 |
| ethane, CC + CS(=O)(=O)c1cocc1OC=O → CC(=O)Oc1cocc1S(C)(=O)=O + methane, C | -49.0 |